Proton affinities, calculated (gas phase, 298.15 K, ±0.02 eV)

FC(F)(F)COCC(F)(F)F:

ion formed: atom | proton affinity (eV)
FC(F)(F)C[OH+]CC(F)(F)F: O | 7.274

FC(F)(F)COCC1CC1:

FC(F)(F)C[OH+]CC1CC1: O | 8.185

FC(F)(F)COCC1CCC1:

FC(F)(F)C[OH+]CC1CCC1: O | 8.110

FC(F)(F)COCCc1ccccc1:

FC(F)(F)C[OH+]CCc1ccccc1: O | 8.362

FC(F)(F)COCCl:

FC(F)(F)C[OH+]CCl: O | 7.353

FC(F)(F)OCOCC1CC1:

FC(F)(F)OC[OH+]CC1CC1: O | 8.220

FC(F)(F)OCOCc1ccc(C(F)(F)F)cc1:

FC(F)(F)OC[OH+]Cc1ccc(C(F)(F)F)cc1: O | 8.013

FC(F)(F)c1ccc(COCC2CCC2)cc1:

FC(F)(F)c1ccc(C[OH+]CC2CCC2)cc1: O | 8.601